## Conformers, calculated (isolated molecules, atoms numbered as in the SMILES, hydrogens last, from a machine-learned potential, ±0.1 kcal/mol)

### NCC(=O)Nc1cccc(Br)c1

conformer	shape	relative energy (kcal/mol)
1	H13-N1-C2-C3 -150°; N1-C2-C3-O4 -167°; C2-C3-N5-C6 179°; C3-N5-C6-C7 3°; hydrogen bond N5-H···N1 2.09 Å	0.00
2	H13-N1-C2-C3 89°; N1-C2-C3-O4 -167°; C2-C3-N5-C6 178°; C3-N5-C6-C7 -178°; hydrogen bond N5-H···N1 2.09 Å	0.14
3	H13-N1-C2-C3 -56°; N1-C2-C3-O4 0°; C2-C3-N5-C6 -180°; C3-N5-C6-C7 0°	2.85
4	H13-N1-C2-C3 58°; N1-C2-C3-O4 0°; C2-C3-N5-C6 -180°; C3-N5-C6-C7 180°	2.96

### NCC(=O)Nc1cccc(C2CC2)c1

conformer	shape	relative energy (kcal/mol)
1	H15-N1-C2-C3 -152°; N1-C2-C3-O4 -167°; C2-C3-N5-C6 179°; C3-N5-C6-C7 3°; C9-C10-C11-C12 -143°; hydrogen bond N5-H···N1 2.10 Å	0.00
2	H15-N1-C2-C3 90°; N1-C2-C3-O4 -167°; C2-C3-N5-C6 178°; C3-N5-C6-C7 2°; C9-C10-C11-C12 -60°; hydrogen bond N5-H···N1 2.10 Å	0.83
3	H15-N1-C2-C3 -152°; N1-C2-C3-O4 -167°; C2-C3-N5-C6 178°; C3-N5-C6-C7 -177°; C9-C10-C11-C12 -57°; hydrogen bond N5-H···N1 2.10 Å	0.89
4	H15-N1-C2-C3 -88°; N1-C2-C3-O4 166°; C2-C3-N5-C6 -178°; C3-N5-C6-C7 -2°; C9-C10-C11-C12 -84°; hydrogen bond N5-H···N1 2.10 Å	0.91
5	H15-N1-C2-C3 -57°; N1-C2-C3-O4 0°; C2-C3-N5-C6 180°; C3-N5-C6-C7 -1°; C9-C10-C11-C12 35°	2.44

### NCC(=O)Nc1ccccc1

conformer	shape	relative energy (kcal/mol)
1	H12-N1-C2-C3 -153°; N1-C2-C3-O4 -166°; C2-C3-N5-C6 178°; C3-N5-C6-C7 -180°; hydrogen bond N5-H···N1 2.10 Å	0.00
2	H12-N1-C2-C3 57°; N1-C2-C3-O4 0°; C2-C3-N5-C6 -180°; C3-N5-C6-C7 -1°	2.60
3	H12-N1-C2-C3 64°; N1-C2-C3-O4 180°; C2-C3-N5-C6 180°; C3-N5-C6-C7 1°	3.75
4	H12-N1-C2-C3 -59°; N1-C2-C3-O4 0°; C2-C3-N5-C6 -1°; C3-N5-C6-C7 -179°	6.40